Computed conformers (gas phase, atoms numbered as in the SMILES, hydrogens last, machine-learned potential, ±0.1 kcal/mol)

C=CO[C@@H](F)/C=C\CCO

conformer: shape | energy above the lowest (kcal/mol)
1: C1-C2-O3-C4 -167°; C2-O3-C4-F5 73°; O3-C4-C6-C7 112°; C6-C7-C8-C9 -86°; C7-C8-C9-O10 68° | 0.00
2: C1-C2-O3-C4 -177°; C2-O3-C4-F5 71°; O3-C4-C6-C7 136°; C6-C7-C8-C9 88°; C7-C8-C9-O10 -70° | 0.52
3: C1-C2-O3-C4 -12°; C2-O3-C4-F5 73°; O3-C4-C6-C7 -59°; C6-C7-C8-C9 109°; C7-C8-C9-O10 -59° | 1.35
4: C1-C2-O3-C4 -158°; C2-O3-C4-F5 -63°; O3-C4-C6-C7 101°; C6-C7-C8-C9 -87°; C7-C8-C9-O10 75° | 1.85

C=CO[C@@H](F)/C=C/F

1: C1-C2-O3-C4 -11°; C2-O3-C4-F5 73°; O3-C4-C6-C7 128° | 0.00
2: C1-C2-O3-C4 -12°; C2-O3-C4-F5 74°; O3-C4-C6-C7 7° | 0.28
3: C1-C2-O3-C4 -178°; C2-O3-C4-F5 70°; O3-C4-C6-C7 127° | 0.74
4: C1-C2-O3-C4 178°; C2-O3-C4-F5 70°; O3-C4-C6-C7 6° | 0.81
5: C1-C2-O3-C4 -171°; C2-O3-C4-F5 -67°; O3-C4-C6-C7 -130° | 1.50

C=CO[C@@H](F)/C=C\O

1: C1-C2-O3-C4 -13°; C2-O3-C4-F5 73°; O3-C4-C6-C7 -5°; C6-C7-O8-H15 0° | 0.00
2: C1-C2-O3-C4 -177°; C2-O3-C4-F5 70°; O3-C4-C6-C7 -1°; C6-C7-O8-H15 0° | 0.25
3: C1-C2-O3-C4 -13°; C2-O3-C4-F5 74°; O3-C4-C6-C7 -118°; C6-C7-O8-H15 1° | 1.03
4: C1-C2-O3-C4 -173°; C2-O3-C4-F5 73°; O3-C4-C6-C7 -134°; C6-C7-O8-H15 4° | 1.57
5: C1-C2-O3-C4 13°; C2-O3-C4-F5 154°; O3-C4-C6-C7 -23°; C6-C7-O8-H15 1° | 2.51

C=CO[C@@H](F)/C=C/[SiH3]

1: C1-C2-O3-C4 -12°; C2-O3-C4-F5 74°; O3-C4-C6-C7 126° | 0.00
2: C1-C2-O3-C4 -13°; C2-O3-C4-F5 74°; O3-C4-C6-C7 10° | 0.18
3: C1-C2-O3-C4 -178°; C2-O3-C4-F5 72°; O3-C4-C6-C7 125° | 0.66
4: C1-C2-O3-C4 -176°; C2-O3-C4-F5 73°; O3-C4-C6-C7 11° | 0.79
5: C1-C2-O3-C4 -165°; C2-O3-C4-F5 -68°; O3-C4-C6-C7 -131° | 1.18

C=CO[C@@H](F)/C=C/c1ccc(C#N)cc1

1: C1-C2-O3-C4 -12°; C2-O3-C4-F5 74°; O3-C4-C6-C7 127°; C6-C7-C8-C9 10° | 0.00
2: C1-C2-O3-C4 -13°; C2-O3-C4-F5 75°; O3-C4-C6-C7 11°; C6-C7-C8-C9 173° | 0.25
3: C1-C2-O3-C4 -177°; C2-O3-C4-F5 71°; O3-C4-C6-C7 129°; C6-C7-C8-C9 -172° | 0.68
4: C1-C2-O3-C4 179°; C2-O3-C4-F5 70°; O3-C4-C6-C7 128°; C6-C7-C8-C9 -11° | 0.69
5: C1-C2-O3-C4 -176°; C2-O3-C4-F5 72°; O3-C4-C6-C7 10°; C6-C7-C8-C9 -170° | 0.81

C=CO[C@@H](F)/C=C\c1ccc(C#N)cc1

1: C1-C2-O3-C4 -9°; C2-O3-C4-F5 74°; O3-C4-C6-C7 102°; C6-C7-C8-C9 143° | 0.00
2: C1-C2-O3-C4 176°; C2-O3-C4-F5 72°; O3-C4-C6-C7 100°; C6-C7-C8-C9 141° | 0.57